Computed tautomers (gas phase, 298.15 K, machine-learned potential, ±1.9 kJ/mol)

tautomer A,tautomer B,ΔH (A to B) (kJ/mol),ΔG (A to B) (kJ/mol),B at equilibrium (%)
CC(=O)Nc1cc(C)[nH]n1,C=C(O)NC1=NN=C(C)C1,148.4,154.2,<1
CC(=O)Nc1cc(C)[nH]n1,CC(O)=NC1=NN=C(C)C1,79.9,86.2,<1
CC(=O)Nc1cc(C)[nH]n1,CC(O)=Nc1cc(C)[nH]n1,25.7,29.9,<1